**Calculated isomers (isolated molecules, 298.15 K, ±1 kJ/mol)**

C11H27ClN4O2SSi3

isomer                                                       relative enthalpy (kJ/mol)
C[Si](C)(C)C[Si@@](C)(CCl)C[Si@@](C)(CS(N)(=O)=O)c1ncn[nH]1  0.1
C[Si](C)(C)C[Si@@](C)(CCl)C[Si@](C)(CS(N)(=O)=O)c1ncn[nH]1   0.0

C6H11ClO

isomer               relative enthalpy (kJ/mol)
CC/C=C\[C@@H](O)CCl  4.8
CC/C=C/[C@@H](O)CCl  0.0